**Computed electron affinities of radicals (isolated molecules, 298.15 K, machine-learned potential, ±2 kJ/mol)**

radical: anion | electron affinity (kJ/mol)
[O]C(=O)c1csc(C=O)n1: O=Cc1nc(C(=O)[O-])cs1 | 384.0